# Interaction energies, calculated (isolated molecules, molecules kept rigid in the shapes that they have in contact, zero with the same shapes far apart, machine-learned potential, ±0.4 kJ/mol)

## water, O and hydrogen bromide, Br, O···Br

distance (Å)	interaction energy (kJ/mol)
2.98	-7.5
3.18	-17.3
3.38	-19.5
3.58	-18.3
3.78	-16.0
4.08	-12.1
4.38	-9.0
4.88	-5.5
5.38	-3.5
6.38	-1.6
7.38	-0.8
9.38	-0.3

## OCCCCBr and OC=O, O···H

distance (Å)	interaction energy (kJ/mol)
1.38	-10.2
1.58	-36.0
1.78	-41.4
1.98	-38.5
2.18	-33.0
2.48	-24.3
2.78	-17.3
3.28	-9.7
3.78	-5.6
4.78	-2.0
5.78	-0.7
7.78	-0.1

## C[C@@H](Br)C#N and c1cnc[nH]1, C···N

distance (Å)	interaction energy (kJ/mol)
2.75	-21.5
2.95	-31.3
3.15	-33.7
3.35	-32.3
3.55	-29.4
3.85	-24.2
4.15	-19.4
4.65	-13.4
5.15	-9.4
6.15	-5.0
7.15	-3.0
9.15	-1.4